**Conformers of NCCNC(=O)C[SiH3] (computed, gas phase, atoms numbered as in the SMILES, hydrogens last, machine-learned potential, ±0.1 kcal/mol)**

conformer,shape,relative energy (kcal/mol)
1,H9-N1-C2-C3 170°; N1-C2-C3-N4 -56°; C2-C3-N4-C5 -154°; C3-N4-C5-O6 3°; N4-C5-C7-Si8 109°,0.00
2,H9-N1-C2-C3 -73°; N1-C2-C3-N4 -55°; C2-C3-N4-C5 -157°; C3-N4-C5-O6 4°; N4-C5-C7-Si8 -172°,0.35
3,H9-N1-C2-C3 167°; N1-C2-C3-N4 57°; C2-C3-N4-C5 80°; C3-N4-C5-O6 5°; N4-C5-C7-Si8 104°,0.75
4,H9-N1-C2-C3 79°; N1-C2-C3-N4 61°; C2-C3-N4-C5 91°; C3-N4-C5-O6 11°; N4-C5-C7-Si8 -164°,0.75
5,H9-N1-C2-C3 169°; N1-C2-C3-N4 60°; C2-C3-N4-C5 83°; C3-N4-C5-O6 0°; N4-C5-C7-Si8 177°,1.45